Proton affinities, computed (gas phase, 298.15 K, machine-learned potential, ±0.5 kcal/mol)

**Fc1nsc(F)c1F**

ion formed: atom; proton affinity (kcal/mol)
- Fc1[nH+]sc(F)c1F: N; 188.7

**CN1CC(F)CC1=O**

- CN1CC(F)CC1=[OH+]: O; 213.0